Vibrations (computed, gas phase, harmonic)

CCOc1cccc2nncnc12, C9H9N3O

Frequencies (harmonic, cm-1): 60, 112, 131, 132, 184, 249, 273, 305, 339, 411, 463, 474, 524, 571, 592, 638, 683, 750, 775, 835, 837, 854, 885, 895, 955, 962, 990, 1028, 1066, 1093, 1139, 1145, 1165, 1189, 1211, 1279, 1298, 1312, 1333, 1403, 1421, 1431, 1441, 1485, 1494, 1510, 1520, 1534, 1551, 1621, 1655, 3016, 3056, 3061, 3137, 3145, 3196, 3207, 3220, 3225
Zero-point energy: 107.9 kcal/mol
Entropy at 298.15 K (vibrations below 60 cm^-1 counted as 60): 423.7 J/(mol K)
Rotational constants (GHz): 1.503, 0.598, 0.430

CCOc1cccc2snnc12, C8H8N2OS

Frequencies (harmonic, cm-1): 60, 111, 130, 163, 202, 253, 283, 298, 338, 411, 500, 502, 522, 587, 613, 614, 702, 755, 782, 786, 837, 872, 874, 912, 980, 994, 1088, 1094, 1147, 1188, 1192, 1219, 1256, 1312, 1313, 1348, 1389, 1404, 1432, 1444, 1494, 1508, 1510, 1530, 1614, 1636, 3020, 3056, 3066, 3137, 3145, 3192, 3219, 3228
Zero-point energy: 94.7 kcal/mol
Entropy at 298.15 K (vibrations below 60 cm^-1 counted as 60): 419.5 J/(mol K)
Rotational constants (GHz): 1.634, 0.564, 0.422

CCOc1ccccc1C#Cn1ncc(P(C)C)n1, C14H16N3OP

Frequencies (harmonic, cm-1): 3, 18, 25, 45, 65, 72, 89, 117, 144, 156, 188, 201, 207, 224, 250, 254, 256, 301, 332, 344, 356, 392, 412, 459, 481, 542, 565, 582, 607, 639, 665, 692, 697, 728, 746, 761, 804, 833, 836, 860, 868, 880, 897, 923, 950, 954, 976, 986, 990, 1028, 1066, 1086, 1131, 1154, 1156, 1180, 1189, 1209, 1236, 1287, 1311, 1311, 1315, 1315, 1327, 1330, 1374, 1404, 1434, 1446, 1464, 1470, 1475, 1483, 1491, 1493, 1500, 1509, 1528, 1545, 1626, 1647, 2333, 3017, 3034, 3036, 3055, 3062, 3126, 3127, 3133, 3134, 3136, 3144, 3189, 3199, 3214, 3225, 3273
Zero-point energy: 173.4 kcal/mol
Entropy at 298.15 K (vibrations below 60 cm^-1 counted as 60): 605.1 J/(mol K)
Rotational constants (GHz): 0.663, 0.131, 0.113

CCOc1ccccc1C(=O)Cc1ccnn1P(C)C, C15H19N2O2P

Frequencies (harmonic, cm-1): 16, 24, 58, 65, 75, 81, 104, 105, 117, 138, 178, 190, 203, 212, 232, 246, 249, 261, 286, 300, 342, 358, 389, 414, 426, 475, 519, 544, 576, 614, 639, 664, 677, 702, 729, 734, 750, 769, 786, 820, 838, 841, 853, 871, 883, 892, 911, 929, 945, 948, 976, 982, 1001, 1012, 1054, 1078, 1084, 1097, 1130, 1154, 1178, 1181, 1189, 1203, 1223, 1234, 1278, 1310, 1312, 1314, 1325, 1326, 1341, 1374, 1404, 1406, 1432, 1437, 1455, 1466, 1473, 1487, 1488, 1495, 1500, 1509, 1519, 1536, 1590, 1629, 1647, 1731, 3021, 3036, 3038, 3053, 3064, 3067, 3117, 3126, 3127, 3135, 3139, 3144, 3149, 3188, 3202, 3214, 3227, 3242, 3264
Zero-point energy: 198.8 kcal/mol
Entropy at 298.15 K (vibrations below 60 cm^-1 counted as 60): 618.5 J/(mol K)
Rotational constants (GHz): 0.500, 0.181, 0.164